## Conformers (calculated, gas phase, atoms numbered as in the SMILES, hydrogens last, machine-learned potential, ±0.004 eV)

### CO[C@@H]1C[C@@H](C(C)(C)C)CO1

conformer  shape                               relative energy (eV)
1          C1-O2-C3-C4 179°; C4-C5-C6-C7 178°  0.000
2          C1-O2-C3-C4 -84°; C4-C5-C6-C7 54°   0.145
3          C1-O2-C3-C4 59°; C4-C5-C6-C7 58°    0.150
4          C1-O2-C3-C4 70°; C4-C5-C6-C7 58°    0.177

### CO[C@@H]1C[C@H](C(C)(C)C)CO1

conformer  shape                                 relative energy (eV)
1          C1-O2-C3-C4 -180°; C4-C5-C6-C7 -179°  0.000
2          C1-O2-C3-C4 -81°; C4-C5-C6-C7 65°     0.145
3          C1-O2-C3-C4 70°; C4-C5-C6-C7 61°      0.160

### Cc1ncnc(N(C)[C@@](Oc2ccccc2C)(C(C)C)C(F)F)n1

conformer  shape                                                                                             relative energy (eV)
1          N5-C6-N7-C8 -168°; C6-N7-C9-O10 173°; N7-C9-O10-C11 -70°; C9-O10-C11-C12 23°; N7-C9-C18-C19 -56°  0.000
2          N5-C6-N7-C8 11°; C6-N7-C9-O10 173°; N7-C9-O10-C11 -70°; C9-O10-C11-C12 25°; N7-C9-C18-C19 -56°    0.002
3          N5-C6-N7-C8 -172°; C6-N7-C9-O10 155°; N7-C9-O10-C11 -72°; C9-O10-C11-C12 43°; N7-C9-C18-C19 56°   0.091

### c1ccc2c(c1)CC[C@@H]2CCCC1CCCCCC1

conformer  shape                                                                                  relative energy (eV)
1          C8-C9-C10-C11 -180°; C9-C10-C11-C12 -178°; C10-C11-C12-C13 -60°; C11-C12-C13-C14 -52°  0.000
2          C8-C9-C10-C11 -177°; C9-C10-C11-C12 -63°; C10-C11-C12-C13 -171°; C11-C12-C13-C14 176°  0.004
3          C8-C9-C10-C11 57°; C9-C10-C11-C12 61°; C10-C11-C12-C13 -178°; C11-C12-C13-C14 175°     0.016
4          C8-C9-C10-C11 -57°; C9-C10-C11-C12 -178°; C10-C11-C12-C13 177°; C11-C12-C13-C14 -164°  0.019
5          C8-C9-C10-C11 -179°; C9-C10-C11-C12 -58°; C10-C11-C12-C13 -56°; C11-C12-C13-C14 178°   0.019

### OB(O)CO[SiH2]c1ccc(F)cc1

conformer  shape                                                                                                                         relative energy (eV)
1          H14-O1-B2-O3 0°; O1-B2-O3-H15 -179°; O1-B2-C4-O5 -180°; B2-C4-O5-Si6 180°; C4-O5-Si6-C7 -60°; hydrogen bond O3-H···O5 2.14 Å  0.000
2          H14-O1-B2-O3 0°; O1-B2-O3-H15 180°; O1-B2-C4-O5 180°; B2-C4-O5-Si6 180°; C4-O5-Si6-C7 59°; hydrogen bond O3-H···O5 2.14 Å     0.000
3          H14-O1-B2-O3 -180°; O1-B2-O3-H15 0°; O1-B2-C4-O5 6°; B2-C4-O5-Si6 108°; C4-O5-Si6-C7 -63°; hydrogen bond O1-H···O5 2.23 Å     0.059
4          H14-O1-B2-O3 -1°; O1-B2-O3-H15 -3°; O1-B2-C4-O5 164°; B2-C4-O5-Si6 -85°; C4-O5-Si6-C7 55°                                     0.304
5          H14-O1-B2-O3 -1°; O1-B2-O3-H15 -1°; O1-B2-C4-O5 170°; B2-C4-O5-Si6 157°; C4-O5-Si6-C7 -58°                                    0.318

### NCC/C(=N/O)Oc1ccccc1

conformer  shape                                                                                        relative energy (eV)
1          H14-N1-C2-C3 180°; N1-C2-C3-C4 -62°; C2-C3-C4-N5 120°; C4-N5-O6-H20 179°; C3-C4-O7-C8 130°   0.000
2          H14-N1-C2-C3 -61°; N1-C2-C3-C4 59°; C2-C3-C4-N5 -114°; C4-N5-O6-H20 -1°; C3-C4-O7-C8 54°     0.036
3          H14-N1-C2-C3 -71°; N1-C2-C3-C4 -69°; C2-C3-C4-N5 103°; C4-N5-O6-H20 -178°; C3-C4-O7-C8 131°  0.045
4          H14-N1-C2-C3 -61°; N1-C2-C3-C4 176°; C2-C3-C4-N5 115°; C4-N5-O6-H20 -179°; C3-C4-O7-C8 122°  0.058
5          H14-N1-C2-C3 -58°; N1-C2-C3-C4 -67°; C2-C3-C4-N5 -5°; C4-N5-O6-H20 179°; C3-C4-O7-C8 2°      0.061